## Computed isomers (gas phase, 298.15 K, ±0.3 kcal/mol)

### C13H19F3N2O3

isomer: relative enthalpy (kcal/mol)
- O=C[C@@]1(OC(F)(F)F)[C@@H](O)C[C@@]23CCCCN[C@@H]2NC[C@@H]31: 14.7
- O=C[C@@]1(OC(F)(F)F)[C@@H](O)C[C@@]23CCCCN[C@H]2NC[C@@H]31: 25.0
- O=C[C@@]1(OC(F)(F)F)[C@@H](O)C[C@]23CCCCN[C@@H]2NC[C@@H]31: 1.3
- O=C[C@@]1(OC(F)(F)F)[C@@H]2CN[C@H]3NCCCC[C@]32C[C@@H]1O: 0.0

### C14H17N7O2

- CC(=O)N[C@@H]1CC[C@@H](CNc2ccnnn2)c2c1cnnc2O: 1.6
- CC(=O)N[C@@H]1CC[C@H](CNc2ccnnn2)c2c1cnnc2O: 0.0